**Computed conformers of C=C[C@@H](S)S/C=C/C(F)(F)F (gas phase, atoms numbered as in the SMILES, hydrogens last, machine-learned potential, ±0.004 eV)**

conformer: shape | energy above the lowest (eV)
1: C1-C2-C3-S4 125°; C2-C3-S4-H16 175°; C2-C3-S5-C6 66°; C3-S5-C6-C7 163°; C6-C7-C8-F9 124° | 0.000
2: C1-C2-C3-S4 -7°; C2-C3-S4-H16 173°; C2-C3-S5-C6 -62°; C3-S5-C6-C7 179°; C6-C7-C8-F9 122° | 0.014
3: C1-C2-C3-S4 -8°; C2-C3-S4-H16 -52°; C2-C3-S5-C6 -59°; C3-S5-C6-C7 178°; C6-C7-C8-F9 -1° | 0.026
4: C1-C2-C3-S4 -7°; C2-C3-S4-H16 72°; C2-C3-S5-C6 -61°; C3-S5-C6-C7 -155°; C6-C7-C8-F9 117° | 0.039
5: C1-C2-C3-S4 121°; C2-C3-S4-H16 -66°; C2-C3-S5-C6 172°; C3-S5-C6-C7 -179°; C6-C7-C8-F9 -121° | 0.042

18
C=C[C@@H](S)S/C=C/C(F)(F)F conformer 1, 0.000 eV
C -1.1252 0.0605 2.4451
C -0.6721 -1.0459 1.8574
C 0.7262 -1.1840 1.3596
S 1.4676 -2.6499 2.1265
S 0.7683 -1.4391 -0.4468
C 0.1443 0.0997 -0.9721
C 0.2741 0.5583 -2.2174
C -0.3410 1.8434 -2.6458
F 0.5808 2.6808 -3.1433
F -0.9581 2.4824 -1.6474
F -1.2470 1.6557 -3.6164
H -2.1485 0.1339 2.7817
H -0.4811 0.9142 2.6098
H -1.3202 -1.8986 1.6934
H 1.3136 -0.3013 1.6032
H 2.6135 -2.6043 1.4347
H -0.4117 0.6643 -0.2335
H 0.8166 0.0299 -2.9885

18
C=C[C@@H](S)S/C=C/C(F)(F)F conformer 2, 0.014 eV
C 1.1363 -2.2515 -1.0255
C 0.0547 -2.2504 -0.2493
C -0.0210 -1.7372 1.1554
S 1.6196 -1.2909 1.7935
S -1.2497 -0.3962 1.2908
C -0.5415 0.7796 0.2228
C -1.1024 1.9606 -0.0349
C -0.4649 2.9475 -0.9466
F -1.2750 3.2617 -1.9693
F -0.1956 4.0978 -0.3105
F 0.6819 2.5074 -1.4707
H 2.0924 -1.8766 -0.6872
H 1.0838 -2.6374 -2.0325
H -0.8870 -2.6256 -0.6311
H -0.4496 -2.5080 1.7959
H 1.1562 -0.7598 2.9291
H 0.4029 0.5017 -0.2273
H -2.0411 2.2774 0.3973

18
C=C[C@@H](S)S/C=C/C(F)(F)F conformer 3, 0.026 eV
C 1.1678 2.2354 0.2779
C 1.5570 1.3537 -0.6402
C 2.0491 -0.0374 -0.3827
S 2.3363 -0.4909 1.3509
S 0.9230 -1.2739 -1.1037
C -0.5502 -0.8761 -0.2656
C -1.7062 -1.4983 -0.4944
C -2.9472 -1.1373 0.2416
F -2.7572 -0.1636 1.1358
F -3.4484 -2.1921 0.9013
F -3.9094 -0.7236 -0.5976
H 0.8131 3.2110 -0.0188
H 1.1896 2.0049 1.3337
H 1.5076 1.6098 -1.6927
H 2.9665 -0.2094 -0.9458
H 3.1083 0.5631 1.6514
H -0.4804 -0.0838 0.4686
H -1.8192 -2.2915 -1.2199

18
C=C[C@@H](S)S/C=C/C(F)(F)F conformer 4, 0.039 eV
C -1.4902 0.7357 -2.2053
C -1.8292 -0.2496 -1.3777
C -1.0333 -1.4945 -1.1127
S 0.4312 -1.7488 -2.1451
S -0.6985 -1.6638 0.6749
C 0.2207 -0.2120 0.9414
C 1.0934 -0.0883 1.9423
C 1.7950 1.1942 2.2227
F 1.4741 1.6750 3.4326
F 1.5122 2.1470 1.3295
F 3.1253 1.0271 2.2188
H -2.1293 1.5993 -2.3161
H -0.5876 0.6912 -2.7976
H -2.7446 -0.1829 -0.8006
H -1.6553 -2.3688 -1.3146
H 1.1732 -0.7827 -1.5891
H 0.0102 0.6218 0.2816
H 1.3328 -0.8996 2.6151